Isomers (computed, gas phase, 298.15 K, from a machine-learned potential, ±1.7 kJ/mol):

C4H5N3O2S:

isomer	relative enthalpy (kJ/mol)
Nc1ncc(NC(=O)O)s1	0
CSc1nc(C(N)=O)no1	145
O=C(CNO)c1ncns1	259
CS(=O)(=O)c1cncnn1	268
NCc1nc([N+](=O)[O-])cs1	366

C5H7BO2:

isomer	relative enthalpy (kJ/mol)
OB(O)C1C=CC=C1	0
CC#C/C=C\B(O)O	105
C=CC=C=CB(O)O	107
C#C/C(C)=C\B(O)O	111
C#C/C=C(/C)B(O)O	114
C=CCC#CB(O)O	117
C#C[C@H]1C[C@H]1B(O)O	157
OBCc1ccco1	165
C=CC1=C[C@H]1B(O)O	200
C#CBCCC(=O)O	352
C#CBCC(=O)OC	389
C#CCBC(=O)OC	450